Computed deprotonation enthalpies (isolated molecules, 298.15 K, machine-learned potential, ±0.6 kcal/mol):

**CCc1ccc(NC(C)=O)c(O)c1**

{"ion_formed": "CCc1ccc(NC(C)=O)c([O-])c1", "atom": "O", "deprotonation_enthalpy_kcal_per_mol": 338.5}
{"ion_formed": "CCc1ccc([N-]C(C)=O)c(O)c1", "atom": "N", "deprotonation_enthalpy_kcal_per_mol": 339.9}
{"ion_formed": "[CH2-]C(=O)Nc1ccc(CC)cc1O", "atom": "C", "deprotonation_enthalpy_kcal_per_mol": 356.3}

**CCc1ccc(S(C)(=O)=O)cc1C(N)=O**

{"ion_formed": "CCc1ccc(S(C)(=O)=O)cc1C([NH-])=O", "atom": "N", "deprotonation_enthalpy_kcal_per_mol": 345.9}
{"ion_formed": "[CH2-]S(=O)(=O)c1ccc(CC)c(C(N)=O)c1", "atom": "C", "deprotonation_enthalpy_kcal_per_mol": 359.5}